**Reaction enthalpies from bond strengths (computed, gas phase, 298.15 K, bond dissociation enthalpies in kJ/mol, from a machine-learned potential, ±2 kJ/mol)**

C#Cc1cscc1CO + OO -> C#CO + OCc1cscc1O
Broken: C-C in C#Cc1cscc1CO 602, O-O in OO 210
Formed: C-O in C#CO 512, C-O in OCc1cscc1O 479
ΔH = 812 - 991 = -179 kJ/mol